Geometry (calculated, isolated molecules, Å, at the energy minimum)

CC(=O)/C=N/N, C3H6N2O

Rotational constants (GHz): 8.828, 2.107, 1.722

12
C3H6N2O
C -0.509 0.639 -0.010
C -0.096 -1.887 -0.033
H -0.651 -2.812 -0.150
O -2.240 -0.877 -0.342
H 0.679 -1.810 -0.794
H 0.602 2.811 -0.050
N 0.746 0.814 0.178
H -1.226 1.458 -0.075
C -1.048 -0.730 -0.145
N 1.180 2.086 0.357
H 2.156 2.174 0.133
H 0.407 -1.865 0.932

CC(=O)/C=N\N, C3H6N2O

Rotational constants (GHz): 8.445, 2.632, 2.032

12
C3H6N2O
H -2.045 -1.164 -1.310
C -0.981 -1.279 -1.127
H -0.785 -2.247 -0.666
H 1.375 2.369 1.898
H -0.440 -1.253 -2.072
O -1.267 0.720 0.142
C -0.502 -0.167 -0.232
H 1.529 -1.002 -0.205
N 1.514 0.689 0.890
H -0.143 1.821 1.152
N 0.838 1.706 1.378
C 0.906 -0.194 0.151

O=C(O)c1ccc(C2CC2)cc1CO, C11H12O3

Rotational constants (GHz): 1.317, 0.423, 0.335

26
C11H12O3
H -1.482 -2.437 0.380
H 3.704 -0.976 -2.291
H 4.314 -1.246 0.136
C -2.769 1.379 0.870
C -1.392 0.986 0.506
O -2.965 -1.557 -0.656
H -3.580 -0.834 -0.492
H 1.620 2.435 -0.090
H 3.284 0.856 -0.676
O -3.764 0.698 0.742
O -2.848 2.625 1.375
C 2.629 -0.001 -0.607
C 0.257 -0.657 -0.079
H -0.685 3.006 0.563
C 1.239 0.327 -0.221
C -1.053 -0.361 0.275
C -2.037 -1.501 0.407
H 0.511 -1.696 -0.251
H -3.786 2.778 1.545
H -2.552 -1.441 1.368
C -0.417 1.977 0.379
H 2.662 -1.938 0.471
C 2.908 -1.124 -1.578
H 2.053 -1.667 -1.951
C 3.271 -1.285 -0.137
C 0.879 1.653 0.013